# Geometry and vibrations (calculated, gas phase, Å, at the energy minimum)

## NC[C@@H]1CC[C@@H]2[C@H](C(N)=O)[C@H]12, C8H14N2O

Harmonic vibrations (cm^-1): 50, 114, 136, 176, 190, 196, 282, 300, 368, 401, 464, 492, 541, 571, 616, 675, 714, 739, 762, 817, 842, 852, 887, 942, 966, 970, 1019, 1027, 1034, 1048, 1100, 1110, 1122, 1127, 1146, 1185, 1191, 1229, 1256, 1294, 1303, 1314, 1338, 1348, 1364, 1388, 1399, 1437, 1464, 1493, 1516, 1534, 1645, 1657, 1754, 3002, 3016, 3048, 3064, 3077, 3104, 3115, 3150, 3170, 3186, 3486, 3495, 3577, 3681
Zero-point energy: 138.8 kcal/mol
Entropy at 298.15 K (vibrations below 60 cm^-1 counted as 60): 415.3 J/(mol K)
Rotational constants (GHz): 1.401, 1.161, 0.850

25
NC[C@@H]1CC[C@@H]2[C@H](C(N)=O)[C@H]12
C 1.134 -0.130 -0.262
H 1.705 -1.990 -1.177
H -1.774 -0.826 -1.192
N -2.268 -0.813 -0.309
C 0.789 -1.407 -1.037
H -2.774 -1.627 -0.011
C 1.069 -0.332 1.263
C 0.098 1.834 0.784
H 0.112 -2.018 -0.440
H 0.241 -0.996 1.509
C -1.087 1.219 0.109
H 0.245 0.996 2.790
C 0.272 1.095 -0.528
H -1.736 1.927 -0.393
C -1.883 0.067 0.653
H 0.626 -0.437 -2.840
H 0.061 -1.953 -2.872
H 1.762 1.557 2.082
H 1.976 -0.794 1.653
H 0.139 2.913 0.815
H 0.434 1.640 -1.447
N 0.102 -1.117 -2.303
C 0.817 1.056 1.866
O -2.214 -0.030 1.821
H 2.152 0.167 -0.533

## CSC[C@@](CN)(CC(F)(F)C(C)(C)C)c1cnnc2nnsc12, C14H21F2N5S2

Harmonic vibrations (cm^-1): 23, 32, 41, 45, 53, 67, 79, 122, 142, 148, 156, 180, 188, 202, 211, 214, 223, 236, 250, 261, 272, 277, 281, 295, 318, 339, 351, 361, 372, 409, 419, 464, 474, 490, 512, 520, 542, 545, 591, 601, 619, 658, 674, 740, 760, 788, 793, 803, 818, 843, 858, 872, 886, 927, 937, 950, 959, 960, 972, 982, 994, 1022, 1038, 1057, 1072, 1082, 1102, 1104, 1122, 1149, 1157, 1202, 1206, 1222, 1244, 1272, 1283, 1289, 1303, 1313, 1326, 1341, 1360, 1378, 1395, 1406, 1408, 1423, 1427, 1437, 1459, 1470, 1477, 1480, 1491, 1492, 1495, 1499, 1514, 1515, 1516, 1533, 1550, 1574, 1663, 3031, 3039, 3042, 3043, 3047, 3049, 3073, 3099, 3103, 3113, 3118, 3122, 3122, 3125, 3129, 3130, 3138, 3149, 3226, 3537, 3621
Zero-point energy: 220.2 kcal/mol
Entropy at 298.15 K (vibrations below 60 cm^-1 counted as 60): 679.6 J/(mol K)
Rotational constants (GHz): 0.280, 0.202, 0.159

44
CSC[C@@](CN)(CC(F)(F)C(C)(C)C)c1cnnc2nnsc12
C -2.158 0.629 -0.974
H 3.789 2.548 0.492
H 1.130 2.700 3.074
N -3.934 -0.017 1.019
C 3.167 1.653 0.484
F -0.214 0.994 1.824
H 3.699 0.868 1.020
H -2.548 -1.340 1.686
H -0.214 -4.195 -3.038
C -1.758 -0.339 -0.047
N 1.006 -2.795 0.908
S -1.755 -2.767 -1.857
C 0.753 -0.051 -0.069
C -0.418 -1.055 -0.118
C -1.098 -3.618 -3.300
H 1.660 3.952 0.353
C -0.300 -1.758 -1.484
H 0.912 -3.760 1.187
H 1.669 -0.598 -0.293
H 0.104 3.241 0.781
H 3.044 1.345 -0.554
C 1.828 1.967 1.150
H -0.435 -1.638 1.966
C -0.283 -2.113 0.996
N -4.295 0.901 0.155
N -3.750 2.155 -1.772
F 1.596 -0.177 2.121
H 0.624 0.686 -0.860
H -1.073 -2.850 0.855
C 0.985 0.690 1.238
H 2.638 1.782 3.162
N -2.849 2.334 -2.629
H 0.938 2.743 -0.697
C -2.723 -0.606 0.916
C 1.079 3.030 0.345
H 0.580 -2.400 -1.447
S -1.450 1.328 -2.360
H -0.858 -2.908 -4.090
C 2.070 2.493 2.566
H 1.674 -2.365 1.531
C -3.428 1.204 -0.811
H 2.637 3.421 2.507
H -0.167 -1.025 -2.283
H -1.874 -4.292 -3.654

## C=C(/C=C/c1ccc(C#N)cc1)SC, C12H11NS

Harmonic vibrations (cm^-1): 21, 41, 73, 81, 117, 142, 152, 171, 188, 220, 290, 313, 398, 406, 450, 464, 528, 537, 551, 578, 654, 674, 702, 731, 738, 752, 842, 848, 868, 890, 928, 973, 979, 985, 989, 992, 1002, 1037, 1130, 1196, 1220, 1226, 1264, 1287, 1321, 1329, 1348, 1356, 1425, 1443, 1473, 1494, 1546, 1602, 1624, 1656, 1678, 2279, 3052, 3143, 3147, 3150, 3151, 3157, 3186, 3197, 3211, 3213, 3250
Zero-point energy: 121.6 kcal/mol
Entropy at 298.15 K (vibrations below 60 cm^-1 counted as 60): 496.1 J/(mol K)
Rotational constants (GHz): 1.977, 0.220, 0.206

25
C=C(/C=C/c1ccc(C#N)cc1)SC
C 0.376 -0.853 -0.270
H -3.012 2.915 0.937
C 0.283 1.447 0.702
H 1.046 1.804 0.020
C 0.035 -2.190 -0.039
C 1.624 -1.553 -2.225
H -0.849 -0.165 1.385
H -0.583 -2.436 0.814
S -1.592 2.075 2.694
H 2.236 -1.314 -3.081
H -2.719 1.168 0.747
C 0.412 3.627 1.785
H 1.300 3.847 1.206
C 1.173 -0.553 -1.383
C -2.907 1.967 1.459
C 1.743 -3.921 -2.849
H 0.057 4.369 2.483
C 0.481 -3.202 -0.875
C 1.281 -2.885 -1.973
C -0.210 2.444 1.648
C -0.118 0.166 0.655
H 0.215 -4.231 -0.685
H -3.822 1.754 2.006
H 1.433 0.473 -1.602
N 2.117 -4.755 -3.560

## C=C(/C=C\c1ccc(C#N)cc1)SC, C12H11NS

Harmonic vibrations (cm^-1): 23, 36, 51, 76, 109, 138, 154, 167, 218, 250, 283, 349, 384, 407, 420, 446, 532, 547, 580, 608, 656, 677, 696, 735, 739, 789, 807, 839, 852, 877, 919, 959, 974, 978, 990, 992, 997, 1039, 1130, 1178, 1193, 1204, 1225, 1249, 1315, 1342, 1358, 1417, 1433, 1452, 1474, 1489, 1545, 1600, 1643, 1656, 1679, 2279, 3050, 3141, 3142, 3148, 3150, 3162, 3185, 3202, 3210, 3218, 3246
Zero-point energy: 121.5 kcal/mol
Entropy at 298.15 K (vibrations below 60 cm^-1 counted as 60): 496.3 J/(mol K)
Rotational constants (GHz): 1.421, 0.279, 0.260

25
C=C(/C=C\c1ccc(C#N)cc1)SC
C -1.501 1.808 1.213
H 1.756 -3.345 1.935
C 1.523 -2.440 1.395
H -1.651 1.277 -2.976
C 0.263 -2.244 0.851
C -1.807 1.540 -0.062
H -1.492 1.016 1.950
H 2.975 0.459 0.393
C -1.223 2.229 -2.674
H -1.399 2.962 -3.457
H -3.096 0.101 -1.044
H -1.274 2.814 1.533
C 0.943 -0.101 -0.003
C -2.139 0.188 -0.541
C -1.404 -0.927 -0.406
H -1.854 -1.853 -0.746
N 4.870 -1.808 2.228
H -0.493 -3.008 0.969
H -0.152 2.124 -2.520
C 2.501 -1.458 1.235
S -2.038 2.872 -1.198
H 0.726 0.803 -0.551
C 3.811 -1.652 1.786
C 2.208 -0.290 0.526
C -0.054 -1.069 0.162

## CN[C@@](N)(Nc1ccccn1)N[C@H](NN)c1nnnn1C, C10H19N11

Harmonic vibrations (cm^-1): 18, 39, 48, 61, 75, 78, 105, 133, 145, 168, 173, 185, 210, 220, 237, 275, 285, 304, 347, 359, 388, 395, 410, 413, 419, 443, 478, 537, 550, 581, 630, 640, 670, 693, 717, 737, 743, 750, 752, 792, 798, 835, 862, 879, 898, 909, 938, 980, 986, 1005, 1006, 1017, 1022, 1054, 1065, 1100, 1105, 1117, 1128, 1139, 1150, 1161, 1164, 1171, 1187, 1219, 1226, 1242, 1271, 1278, 1304, 1321, 1327, 1333, 1343, 1376, 1405, 1448, 1453, 1465, 1488, 1494, 1500, 1512, 1515, 1516, 1525, 1528, 1542, 1568, 1579, 1636, 1642, 1657, 1658, 3030, 3064, 3070, 3098, 3113, 3151, 3174, 3185, 3186, 3200, 3220, 3431, 3453, 3466, 3487, 3496, 3573, 3590, 3599
Zero-point energy: 209.9 kcal/mol
Entropy at 298.15 K (vibrations below 60 cm^-1 counted as 60): 607.7 J/(mol K)
Rotational constants (GHz): 0.455, 0.232, 0.176

40
CN[C@@](N)(Nc1ccccn1)N[C@H](NN)c1nnnn1C
C 0.692 -1.141 -2.170
H 0.740 0.585 -4.456
H 2.268 -0.318 -4.418
H 1.430 -1.606 1.997
H 1.625 3.165 1.925
N 0.042 -2.161 -1.649
N -0.406 -2.900 -2.693
H -4.603 -0.551 3.825
H 2.687 2.012 1.133
H -0.135 1.595 1.836
N 0.647 -1.259 -3.504
N 1.427 2.357 -1.503
H 2.617 -0.018 0.167
H 2.124 1.688 2.774
C -3.768 -0.567 3.142
H -0.454 -1.301 0.022
C 0.786 0.029 0.999
H 1.126 3.089 -2.131
H -0.206 1.202 -1.242
H 2.358 0.121 -1.958
C 1.836 2.103 1.808
N 0.640 1.203 -1.805
H 0.759 -0.456 2.963
H -4.590 -2.054 1.808
C -3.756 -1.399 2.017
C -1.596 -0.516 1.475
C 1.190 -0.400 -4.535
H -2.618 -2.008 0.295
H 0.958 -0.861 -5.488
N 1.687 -0.314 -0.084
H 1.210 2.639 -0.551
H -2.626 0.893 4.216
N 0.657 1.472 1.214
N -0.527 -0.471 0.605
C 1.387 0.001 -1.474
N -0.045 -2.371 -3.811
C -2.669 -1.380 1.175
N 1.366 -0.611 2.166
C -2.668 0.236 3.357
N -1.592 0.271 2.552

## Nc1cc(Cl)ccc1S(N)(=O)=O, C6H7ClN2O2S

Harmonic vibrations (cm^-1): 70, 77, 165, 196, 213, 260, 274, 303, 351, 379, 445, 453, 464, 474, 512, 536, 563, 603, 615, 682, 709, 732, 751, 826, 870, 882, 929, 981, 1074, 1105, 1122, 1137, 1168, 1202, 1280, 1309, 1337, 1409, 1460, 1516, 1599, 1616, 1639, 1667, 3196, 3211, 3228, 3510, 3521, 3628, 3647
Zero-point energy: 85.6 kcal/mol
Entropy at 298.15 K (vibrations below 60 cm^-1 counted as 60): 431.1 J/(mol K)
Rotational constants (GHz): 1.806, 0.403, 0.353

19
Nc1cc(Cl)ccc1S(N)(=O)=O
H -0.423 3.265 -1.043
C 0.729 -0.414 -0.440
N -1.729 -1.777 1.311
H 1.276 -1.978 0.715
H -1.167 2.017 0.995
N 1.105 -1.737 -0.252
H -2.571 -1.387 0.912
H 1.773 -0.185 -2.309
Cl 1.219 2.423 -3.201
S -0.721 -0.623 1.881
O -1.521 0.276 2.641
C 0.701 1.589 -1.779
H 1.844 -2.041 -0.864
C -0.526 1.552 0.261
C -0.118 0.239 0.472
H -1.259 -2.423 0.688
C -0.118 2.245 -0.868
C 1.126 0.285 -1.582
O 0.381 -1.325 2.462